Calculated bonds broken and formed (gas phase, 298.15 K, bond dissociation enthalpies in kcal/mol, from a machine-learned potential, ±0.4 kcal/mol):

C#CC#[N+][O-] + O (water) → [O-][N+]#CO + C#C (acetylene); broken C-C in C#CC#[N+][O-] 130.9, O-H in O (water) 118.6; formed C-O in [O-][N+]#CO 86.2, C-H in C#C (acetylene) 133.2; ΔH 249.5 - 219.4 = 30.1 kcal/mol

C#[N+][O-] + BrBr (bromine) → [O-][N+]#CBr + Br (hydrogen bromide); broken C-H in C#[N+][O-] 104.7, Br-Br in BrBr (bromine) 46.0; formed C-Br in [O-][N+]#CBr 62.4, H-Br in Br (hydrogen bromide) 87.2; ΔH 150.7 - 149.6 = 1.1 kcal/mol